**Reaction enthalpies from bond strengths (computed, gas phase, 298.15 K, bond dissociation enthalpies in kcal/mol, machine-learned potential, ±0.5 kcal/mol)**

N#CCC(N)c1ccco1 + OO (hydrogen peroxide) → N#CCC(N)O + Oc1ccco1 (2-hydroxyfuran); broken C-C in N#CCC(N)c1ccco1 104.4, O-O in OO (hydrogen peroxide) 50.1; formed C-O in N#CCC(N)O 94.4, C-O in Oc1ccco1 (2-hydroxyfuran) 118.0; ΔH 154.5 - 212.4 = -57.9 kcal/mol